Electron affinities of radicals (calculated, isolated molecules, 298.15 K, ±1.8 kJ/mol)

radical,anion,electron affinity (kJ/mol)
C=CC1OCCCC1[NH],C=CC1OCCCC1[NH-],109
O=C[C](F)C=CS,O=C[C-](F)C=CS,198
O=CC(F)C=C[S],O=CC(F)C=C[S-],278
Cc1cocc1[O],Cc1cocc1[O-],168
[O]C(=O)CC1=CC1F,O=C([O-])CC1=CC1F,369
O=C(O)[CH]C1=CC1F,O=C(O)[CH-]C1=CC1F,244
N#C[CH]C(O)CO,N#C[CH-]C(O)CO,212
N#CCC([O])CO,N#CCC([O-])CO,303
N#CCC(O)C[O],N#CCC(O)C[O-],283
CSC(C)[CH]C#N,CSC(C)[CH-]C#N,175
[CH2]C(=O)CC(C)N=O,[CH2-]C(=O)CC(C)N=O,215
CC(=O)[CH]C(C)N=O,CC(=O)[CH-]C(C)N=O,221
COC=C[CH]C#N,COC=C[CH-]C#N,146
[O]c1ccoc1Cl,[O-]c1ccoc1Cl,194